Bond dissociation enthalpy by substituent, calculated (isolated molecules, 298.15 K, machine-learned potential, ±0.6 kcal/mol)

{"substituent": "aminomethyl", "molecule": "CC(C)(C)CNS(=O)(=O)c1cccc(CN)c1", "product": "CC(C)(C)CNS(=O)(=O)c1c[c]cc(CN)c1 + [H]", "bond_dissociation_enthalpy_kcal_per_mol": 112.8}
{"substituent": "amino", "molecule": "CC(C)(C)CNS(=O)(=O)c1cccc(N)c1", "product": "CC(C)(C)CNS(=O)(=O)c1c[c]cc(N)c1 + [H]", "bond_dissociation_enthalpy_kcal_per_mol": 112.8}
{"substituent": "ethyl", "molecule": "CCc1cccc(S(=O)(=O)NCC(C)(C)C)c1", "product": "CCc1c[c]cc(S(=O)(=O)NCC(C)(C)C)c1 + [H]", "bond_dissociation_enthalpy_kcal_per_mol": 112.9}
{"substituent": "methoxy", "molecule": "COc1cccc(S(=O)(=O)NCC(C)(C)C)c1", "product": "COc1c[c]cc(S(=O)(=O)NCC(C)(C)C)c1 + [H]", "bond_dissociation_enthalpy_kcal_per_mol": 113.0}
{"substituent": "H", "molecule": "CC(C)(C)CNS(=O)(=O)c1ccccc1", "product": "CC(C)(C)CNS(=O)(=O)c1c[c]ccc1 + [H]", "bond_dissociation_enthalpy_kcal_per_mol": 113.1}
{"substituent": "vinyl", "molecule": "C=Cc1cccc(S(=O)(=O)NCC(C)(C)C)c1", "product": "C=Cc1c[c]cc(S(=O)(=O)NCC(C)(C)C)c1 + [H]", "bond_dissociation_enthalpy_kcal_per_mol": 113.1}
{"substituent": "hydroxy", "molecule": "CC(C)(C)CNS(=O)(=O)c1cccc(O)c1", "product": "CC(C)(C)CNS(=O)(=O)c1c[c]cc(O)c1 + [H]", "bond_dissociation_enthalpy_kcal_per_mol": 113.1}
{"substituent": "mercapto", "molecule": "CC(C)(C)CNS(=O)(=O)c1cccc(S)c1", "product": "CC(C)(C)CNS(=O)(=O)c1c[c]cc(S)c1 + [H]", "bond_dissociation_enthalpy_kcal_per_mol": 113.1}
{"substituent": "ethynyl", "molecule": "C#Cc1cccc(S(=O)(=O)NCC(C)(C)C)c1", "product": "C#Cc1c[c]cc(S(=O)(=O)NCC(C)(C)C)c1 + [H]", "bond_dissociation_enthalpy_kcal_per_mol": 113.3}
{"substituent": "carbamoyl", "molecule": "CC(C)(C)CNS(=O)(=O)c1cccc(C(N)=O)c1", "product": "CC(C)(C)CNS(=O)(=O)c1c[c]cc(C(N)=O)c1 + [H]", "bond_dissociation_enthalpy_kcal_per_mol": 113.3}
{"substituent": "fluoro", "molecule": "CC(C)(C)CNS(=O)(=O)c1cccc(F)c1", "product": "CC(C)(C)CNS(=O)(=O)c1c[c]cc(F)c1 + [H]", "bond_dissociation_enthalpy_kcal_per_mol": 113.4}
{"substituent": "cyano", "molecule": "CC(C)(C)CNS(=O)(=O)c1cccc(C#N)c1", "product": "CC(C)(C)CNS(=O)(=O)c1c[c]cc(C#N)c1 + [H]", "bond_dissociation_enthalpy_kcal_per_mol": 113.8}

{"substituent": "2-furyl", "molecule": "COC(CS(C)(=O)=O)(OC)c1ccco1", "product": "CO[C](OC)c1ccco1 + [CH2]S(C)(=O)=O", "bond_dissociation_enthalpy_kcal_per_mol": 80.3}
{"substituent": "methylthio", "molecule": "COC(CS(C)(=O)=O)(OC)SC", "product": "CO[C](OC)SC + [CH2]S(C)(=O)=O", "bond_dissociation_enthalpy_kcal_per_mol": 85.6}
{"substituent": "fluoromethyl", "molecule": "COC(CF)(CS(C)(=O)=O)OC", "product": "CO[C](CF)OC + [CH2]S(C)(=O)=O", "bond_dissociation_enthalpy_kcal_per_mol": 87.6}
{"substituent": "methoxymethyl", "molecule": "COCC(CS(C)(=O)=O)(OC)OC", "product": "COC[C](OC)OC + [CH2]S(C)(=O)=O", "bond_dissociation_enthalpy_kcal_per_mol": 89.0}
{"substituent": "allyl", "molecule": "C=CCC(CS(C)(=O)=O)(OC)OC", "product": "C=CC[C](OC)OC + [CH2]S(C)(=O)=O", "bond_dissociation_enthalpy_kcal_per_mol": 89.8}
{"substituent": "H", "molecule": "COC(CS(C)(=O)=O)OC", "product": "CO[CH]OC + [CH2]S(C)(=O)=O", "bond_dissociation_enthalpy_kcal_per_mol": 91.7}
{"substituent": "hydroxy", "molecule": "COC(O)(CS(C)(=O)=O)OC", "product": "CO[C](O)OC + [CH2]S(C)(=O)=O", "bond_dissociation_enthalpy_kcal_per_mol": 94.4}

{"substituent": "dimethylphosphino", "molecule": "CP(C)C(N)COC(F)(F)F", "product": "CP(C)C(N)[CH]OC(F)(F)F + [H]", "bond_dissociation_enthalpy_kcal_per_mol": 98.2}
{"substituent": "chloro", "molecule": "NC(Cl)COC(F)(F)F", "product": "NC(Cl)[CH]OC(F)(F)F + [H]", "bond_dissociation_enthalpy_kcal_per_mol": 98.5}
{"substituent": "aminomethyl", "molecule": "NCC(N)COC(F)(F)F", "product": "NCC(N)[CH]OC(F)(F)F + [H]", "bond_dissociation_enthalpy_kcal_per_mol": 99.4}
{"substituent": "H", "molecule": "NCCOC(F)(F)F", "product": "NC[CH]OC(F)(F)F + [H]", "bond_dissociation_enthalpy_kcal_per_mol": 99.5}
{"substituent": "cyclopropyl", "molecule": "NC(COC(F)(F)F)C1CC1", "product": "NC([CH]OC(F)(F)F)C1CC1 + [H]", "bond_dissociation_enthalpy_kcal_per_mol": 100.5}
{"substituent": "propynyl", "molecule": "CC#CC(N)COC(F)(F)F", "product": "CC#CC(N)[CH]OC(F)(F)F + [H]", "bond_dissociation_enthalpy_kcal_per_mol": 100.6}
{"substituent": "cyano", "molecule": "N#CC(N)COC(F)(F)F", "product": "N#CC(N)[CH]OC(F)(F)F + [H]", "bond_dissociation_enthalpy_kcal_per_mol": 101.4}